**Deprotonation enthalpies, calculated (isolated molecules, 298.15 K, ±1.8 kJ/mol)**

Oc1ccccc1Br

| ion formed | atom | deprotonation enthalpy (kJ/mol) |
| --- | --- | --- |
| [O-]c1ccccc1Br | O | 1435.3 |

COOC(C)CCN

| ion formed | atom | deprotonation enthalpy (kJ/mol) |
| --- | --- | --- |
| COOC(C)CC[NH-] | N | 1627.8 |

CS(=O)(=O)CCF

| ion formed | atom | deprotonation enthalpy (kJ/mol) |
| --- | --- | --- |
| CS(=O)(=O)[CH-]CF | C | 1482.6 |
| [CH2-]S(=O)(=O)CCF | C | 1513.7 |

N#CC(=O)C1CO1

| ion formed | atom | deprotonation enthalpy (kJ/mol) |
| --- | --- | --- |
| N#CC(=O)[C-]1CO1 | C | 1477.1 |

CCOB(O)O

| ion formed | atom | deprotonation enthalpy (kJ/mol) |
| --- | --- | --- |
| CCOB([O-])O | O | 1501.1 |

COCC(C)(O)O

| ion formed | atom | deprotonation enthalpy (kJ/mol) |
| --- | --- | --- |
| COCC(C)([O-])O | O | 1511.3 |

C#CCC(N)CO

| ion formed | atom | deprotonation enthalpy (kJ/mol) |
| --- | --- | --- |
| C#CCC(N)C[O-] | O | 1545.5 |
| [C-]#CCC(N)CO | C | 1548.7 |
| C#CCC([NH-])CO | N | 1584.1 |